Geometry, computed (isolated molecules, Å, at the energy minimum)

**C=C[C@@H](O/C=C\CO)C(=O)OC, C8H12O4**

24
C8H12O4
C -2.20 -2.65 -0.49
C -1.22 -1.82 -0.81
C -0.45 -1.02 0.20
O 0.92 -1.15 -0.10
C 1.74 -0.62 0.86
C 2.77 0.17 0.54
C 3.04 0.65 -0.85
O 2.55 1.97 -1.04
C -0.87 0.44 0.11
O -0.32 1.29 -0.54
O -1.97 0.66 0.84
C -2.49 1.99 0.75
H -2.49 -2.82 0.54
H -2.74 -3.19 -1.26
H -0.93 -1.65 -1.84
H -0.67 -1.38 1.21
H 1.51 -0.91 1.88
H 3.39 0.53 1.35
H 4.11 0.70 -1.03
H 2.60 -0.04 -1.57
H 1.59 1.92 -0.95
H -3.39 1.99 1.35
H -1.77 2.70 1.15
H -2.71 2.24 -0.28

Rotational constants (GHz): 1.217, 0.653, 0.493

**O=C(O)c1ccnc(C(F)(F)F)n1, C6H3F3N2O2**

16
C6H3F3N2O2
O 0.69 -2.18 2.63
C 0.06 -1.91 1.65
O -0.89 -2.70 1.14
C 0.29 -0.64 0.88
C 1.25 0.27 1.27
C 1.37 1.41 0.47
N 0.61 1.61 -0.60
C -0.27 0.66 -0.87
C -1.13 0.91 -2.10
F -0.37 1.05 -3.19
F -1.98 -0.08 -2.32
F -1.83 2.04 -1.96
N -0.48 -0.46 -0.20
H -1.25 -2.25 0.36
H 1.85 0.10 2.14
H 2.10 2.18 0.70

Rotational constants (GHz): 1.571, 0.515, 0.416

**C=C[C@@H]1CCC[C@@H]1Cc1ccccc1, C14H18**

32
C14H18
C 1.75 -0.29 2.25
C 0.44 -0.49 2.05
C -0.44 0.43 1.26
C -1.61 0.93 2.12
C -2.63 -0.23 2.11
C -2.29 -1.07 0.86
C -1.19 -0.28 0.13
C -0.34 -1.13 -0.81
C 0.65 -0.31 -1.61
C 0.19 0.56 -2.60
C 1.09 1.34 -3.33
C 2.45 1.27 -3.06
C 2.91 0.40 -2.08
C 2.01 -0.38 -1.35
H 2.26 0.56 1.82
H 2.33 -0.98 2.85
H -0.03 -1.35 2.50
H 0.17 1.26 0.88
H -2.05 1.81 1.64
H -1.31 1.22 3.12
H -3.65 0.14 2.09
H -2.53 -0.83 3.01
H -1.91 -2.05 1.14
H -3.15 -1.24 0.22
H -1.67 0.50 -0.47
H 0.20 -1.89 -0.24
H -1.00 -1.66 -1.50
H -0.87 0.61 -2.82
H 0.72 2.00 -4.10
H 3.15 1.87 -3.63
H 3.97 0.34 -1.87
H 2.38 -1.04 -0.58

Rotational constants (GHz): 1.292, 0.433, 0.374

**CC(=O)N/C=C/C=C/C=C/c1cccs1, C12H13NOS**

28
C12H13NOS
C 1.76 2.78 -5.89
C 1.98 2.58 -4.41
O 2.92 3.07 -3.82
N 1.05 1.78 -3.79
C 1.13 1.46 -2.44
C 0.24 0.67 -1.81
C 0.34 0.35 -0.41
C -0.54 -0.43 0.25
C -0.44 -0.75 1.65
C -1.32 -1.54 2.29
C -1.29 -1.89 3.69
C -2.18 -2.70 4.35
C -1.89 -2.86 5.73
C -0.77 -2.18 6.10
S -0.07 -1.33 4.78
H 2.48 2.18 -6.43
H 0.75 2.50 -6.21
H 1.94 3.83 -6.13
H 0.30 1.40 -4.33
H 1.98 1.90 -1.94
H -0.59 0.25 -2.36
H 1.17 0.78 0.14
H -1.38 -0.86 -0.30
H 0.39 -0.31 2.19
H -2.15 -1.96 1.74
H -3.03 -3.16 3.85
H -2.47 -3.46 6.41
H -0.31 -2.12 7.08

Rotational constants (GHz): 2.820, 0.111, 0.107

**OCc1cc(F)c(-c2ccccc2)o1, C11H9FO2**

23
C11H9FO2
O 2.71 -3.09 0.85
C 1.57 -2.92 1.67
C 1.04 -1.54 1.65
C 1.03 -0.52 2.55
C 0.40 0.56 1.88
F 0.17 1.76 2.41
C 0.07 0.16 0.61
C -0.57 0.81 -0.52
C -0.94 2.16 -0.45
C -1.54 2.77 -1.54
C -1.78 2.06 -2.71
C -1.42 0.72 -2.78
C -0.81 0.09 -1.70
O 0.47 -1.14 0.48
H 2.48 -2.83 -0.04
H 0.78 -3.62 1.38
H 1.88 -3.16 2.69
H 1.41 -0.53 3.55
H -0.75 2.72 0.45
H -1.82 3.81 -1.47
H -2.25 2.54 -3.55
H -1.60 0.15 -3.68
H -0.53 -0.95 -1.75

Rotational constants (GHz): 1.295, 0.423, 0.327

**C(=N/[C@@H](Cc1ccccn1)n1cnnn1)/c1ccccc1, C15H14N6**

35
C15H14N6
C 0.36 1.00 1.61
N 0.46 1.88 0.69
C 0.80 1.50 -0.66
C -0.47 1.52 -1.52
C -1.34 0.35 -1.18
C -2.57 0.50 -0.54
C -3.32 -0.63 -0.24
C -2.81 -1.87 -0.58
C -1.57 -1.93 -1.20
N -0.84 -0.85 -1.50
N 1.76 2.48 -1.14
C 1.91 3.78 -0.86
N 2.89 4.27 -1.58
N 3.34 3.23 -2.33
N 2.67 2.15 -2.08
C 0.60 -0.47 1.56
C 1.78 -1.02 1.05
C 1.95 -2.40 1.05
C 0.96 -3.23 1.55
C -0.20 -2.68 2.08
C -0.37 -1.30 2.10
H 0.01 1.37 2.57
H 1.27 0.53 -0.78
H -0.99 2.47 -1.35
H -0.17 1.46 -2.56
H -2.93 1.49 -0.29
H -4.28 -0.54 0.24
H -3.35 -2.78 -0.37
H -1.13 -2.88 -1.47
H 1.31 4.30 -0.13
H 2.56 -0.38 0.67
H 2.87 -2.82 0.65
H 1.10 -4.30 1.55
H -0.97 -3.33 2.49
H -1.28 -0.87 2.51

Rotational constants (GHz): 0.528, 0.235, 0.195